# Heats of reaction, computed (isolated molecules, 298.15 K, ±0.4 to 1 kcal/mol)

{"reaction": "N#CCSCO + ClCl = N#CC(Cl)SCO + Cl", "type": "chlorination of a saturated carbon", "reaction_enthalpy_kcal_per_mol": -22.3, "delta_g_kcal_per_mol": -21.4}
{"reaction": "N#CCSCO + C = CC#N + CSCO", "type": "exchange of groups with methane", "reaction_enthalpy_kcal_per_mol": -0.5, "delta_g_kcal_per_mol": -1.9}
{"reaction": "N#CCSCO + O = NC(=O)CSCO", "type": "addition of water to the C≡N bond", "reaction_enthalpy_kcal_per_mol": -21.4, "delta_g_kcal_per_mol": -9.4}
{"reaction": "N#CCSCO = N#CCSC=O + [H][H]", "type": "loss of hydrogen from the alcohol", "reaction_enthalpy_kcal_per_mol": 13.3, "delta_g_kcal_per_mol": 4.8}
{"reaction": "N#CCSCS + C = C#N + CCSCS", "type": "exchange of groups with methane", "reaction_enthalpy_kcal_per_mol": 7.2, "delta_g_kcal_per_mol": 6.6}
{"reaction": "N#CCSCS + C = CC#N + CSCS", "type": "exchange of groups with methane", "reaction_enthalpy_kcal_per_mol": -0.1, "delta_g_kcal_per_mol": -1.7}
{"reaction": "N#CCSCS + O = NC(=O)CSCS", "type": "addition of water to the C≡N bond", "reaction_enthalpy_kcal_per_mol": -19.8, "delta_g_kcal_per_mol": -8.0}
{"reaction": "N#CCSCS + OO = N#CCS(=O)CS + O", "type": "oxidation of the sulfur atom with hydrogen peroxide", "reaction_enthalpy_kcal_per_mol": -49.8, "delta_g_kcal_per_mol": -48.5}
{"reaction": "N#CCSCc1ccc(C(F)(F)F)cc1 + ClCl = N#CCSC(Cl)c1ccc(C(F)(F)F)cc1 + Cl", "type": "chlorination of a saturated carbon", "reaction_enthalpy_kcal_per_mol": -26.2, "delta_g_kcal_per_mol": -25.6}
{"reaction": "N#CCSCc1ccc(C(F)(F)F)cc1 + ClCl = N#CC(Cl)SCc1ccc(C(F)(F)F)cc1 + Cl", "type": "chlorination of a saturated carbon", "reaction_enthalpy_kcal_per_mol": -21.6, "delta_g_kcal_per_mol": -20.6}
{"reaction": "N#CCSCc1ccc(C(F)(F)F)cc1 + C = Cc1ccc(CSCC#N)cc1 + FC(F)F", "type": "exchange of groups with methane", "reaction_enthalpy_kcal_per_mol": 4.9, "delta_g_kcal_per_mol": 2.3}
{"reaction": "N#CCSCc1ccc(C(F)(F)F)cc1 + O[N+](=O)[O-] = N#CCSCc1ccc(C(F)(F)F)c([N+](=O)[O-])c1 + O", "type": "nitration of the aromatic ring with nitric acid", "reaction_enthalpy_kcal_per_mol": -21.5, "delta_g_kcal_per_mol": -19.7}
{"reaction": "N#CCSCc1ccc(Cl)cc1 + OO = N#CCS(=O)Cc1ccc(Cl)cc1 + O", "type": "oxidation of the sulfur atom with hydrogen peroxide", "reaction_enthalpy_kcal_per_mol": -51.3, "delta_g_kcal_per_mol": -49.7}
{"reaction": "N#CCSCc1ccc(Cl)cc1 + O[N+](=O)[O-] = N#CCSCc1ccc(Cl)c([N+](=O)[O-])c1 + O", "type": "nitration of the aromatic ring with nitric acid", "reaction_enthalpy_kcal_per_mol": -22.3, "delta_g_kcal_per_mol": -20.7}
{"reaction": "N#CCSCc1ccc(Cl)cc1 + ClCl = N#CC(Cl)SCc1ccc(Cl)cc1 + Cl", "type": "chlorination of a saturated carbon", "reaction_enthalpy_kcal_per_mol": -21.8, "delta_g_kcal_per_mol": -21.0}
{"reaction": "N#CCSCc1ccc(Cl)cc1 + O = NC(=O)CSCc1ccc(Cl)cc1", "type": "addition of water to the C≡N bond", "reaction_enthalpy_kcal_per_mol": -20.0, "delta_g_kcal_per_mol": -8.5}